# Enthalpies of homolysis, calculated (isolated molecules, 298.15 K, some bonds left out, from a machine-learned potential, ±1.9 kJ/mol)

## NCOC(=O)C(N)Br

bond: radicals formed | enthalpy of homolysis (kJ/mol)
C-Br: N[CH]C(=O)OCN + [Br] (bromine atom) | 219.2
C-N: NCOC(=O)[CH]Br + [NH2] (amino radical) | 358.9
C-H: NCOC(=O)[C](N)Br + [H] (hydrogen atom) | 362.0
C-C: NCO[C]=O + N[CH]Br | 367.3
C-O: [CH2]N + NC(Br)C([O])=O | 381.2
C-N: [NH2] (amino radical) + [CH2]OC(=O)C(N)Br | 383.1
C-H: N[CH]OC(=O)C(N)Br + [H] (hydrogen atom) | 413.0
C-O: NC[O] + NC(Br)[C]=O | 424.2
N-H: [NH]COC(=O)C(N)Br + [H] (hydrogen atom) | 435.1
N-H: [NH]C(Br)C(=O)OCN + [H] (hydrogen atom) | 437.6

## NCOC(=O)C(N)F

C-H: NCOC(=O)[C](N)F + [H] (hydrogen atom) | 370.3
C-C: NCO[C]=O + N[CH]F | 371.3
C-N: NCOC(=O)[CH]F + [NH2] (amino radical) | 371.5
C-O: [CH2]N + NC(F)C([O])=O | 377.6
C-N: [NH2] (amino radical) + [CH2]OC(=O)C(N)F | 382.5
C-F: N[CH]C(=O)OCN + [F] (fluorine atom) | 404.0
C-H: N[CH]OC(=O)C(N)F + [H] (hydrogen atom) | 406.3
C-O: NC[O] + NC(F)[C]=O | 418.9
N-H: [NH]COC(=O)C(N)F + [H] (hydrogen atom) | 435.7
N-H: [NH]C(F)C(=O)OCN + [H] (hydrogen atom) | 445.3

## NCOC(=O)C(N)O

C-N: NCOC(=O)[CH]O + [NH2] (amino radical) | 317.0
C-H: NCOC(=O)[C](N)O + [H] (hydrogen atom) | 328.9
C-O: N[CH]C(=O)OCN + [OH] (hydroxyl radical) | 329.8
C-C: NCO[C]=O + N[CH]O | 364.9
C-N: [NH2] (amino radical) + [CH2]OC(=O)C(N)O | 382.6
C-H: N[CH]OC(=O)C(N)O + [H] (hydrogen atom) | 406.9
C-O: NC[O] + NC(O)[C]=O | 423.4
N-H: [NH]C(O)C(=O)OCN + [H] (hydrogen atom) | 428.7
N-H: [NH]COC(=O)C(N)O + [H] (hydrogen atom) | 434.4
O-H: NCOC(=O)C(N)[O] + [H] (hydrogen atom) | 453.1